## Bond dissociation enthalpy by substituent, calculated (gas phase, 298.15 K, ±0.5 kcal/mol)

{"substituent": "trimethylsilyl", "molecule": "C[Si](C)(C)C1C=C(F)C1", "product": "C[Si](C)(C)C1[C]=C(F)C1 + [H]", "bond_dissociation_enthalpy_kcal_per_mol": 114.8}
{"substituent": "H", "molecule": "FC1=CCC1", "product": "FC1=[C]CC1 + [H]", "bond_dissociation_enthalpy_kcal_per_mol": 115.4}
{"substituent": "methoxy", "molecule": "COC1C=C(F)C1", "product": "COC1[C]=C(F)C1 + [H]", "bond_dissociation_enthalpy_kcal_per_mol": 115.4}
{"substituent": "acetyl", "molecule": "CC(=O)C1C=C(F)C1", "product": "CC(=O)C1[C]=C(F)C1 + [H]", "bond_dissociation_enthalpy_kcal_per_mol": 115.6}
{"substituent": "methylthio", "molecule": "CSC1C=C(F)C1", "product": "CSC1[C]=C(F)C1 + [H]", "bond_dissociation_enthalpy_kcal_per_mol": 115.8}
{"substituent": "formyl", "molecule": "O=CC1C=C(F)C1", "product": "O=CC1[C]=C(F)C1 + [H]", "bond_dissociation_enthalpy_kcal_per_mol": 116.0}

{"substituent": "dimethylamino", "molecule": "CCc1ccc(N(C)C)cc1", "product": "CCc1[c]cc(N(C)C)cc1 + [H]", "bond_dissociation_enthalpy_kcal_per_mol": 112.0}
{"substituent": "tert-butyl", "molecule": "CCc1ccc(C(C)(C)C)cc1", "product": "CCc1[c]cc(C(C)(C)C)cc1 + [H]", "bond_dissociation_enthalpy_kcal_per_mol": 112.1}
{"substituent": "isopropyl", "molecule": "CCc1ccc(C(C)C)cc1", "product": "CCc1[c]cc(C(C)C)cc1 + [H]", "bond_dissociation_enthalpy_kcal_per_mol": 112.2}
{"substituent": "methoxy", "molecule": "CCc1ccc(OC)cc1", "product": "CCc1[c]cc(OC)cc1 + [H]", "bond_dissociation_enthalpy_kcal_per_mol": 112.3}
{"substituent": "ethyl", "molecule": "CCc1ccc(CC)cc1", "product": "CCc1[c]cc(CC)cc1 + [H]", "bond_dissociation_enthalpy_kcal_per_mol": 112.3}
{"substituent": "methylthio", "molecule": "CCc1ccc(SC)cc1", "product": "CCc1[c]cc(SC)cc1 + [H]", "bond_dissociation_enthalpy_kcal_per_mol": 112.3}
{"substituent": "phenyl", "molecule": "CCc1ccc(-c2ccccc2)cc1", "product": "CCc1[c]cc(-c2ccccc2)cc1 + [H]", "bond_dissociation_enthalpy_kcal_per_mol": 112.5}
{"substituent": "carbamoyl", "molecule": "CCc1ccc(C(N)=O)cc1", "product": "CCc1[c]cc(C(N)=O)cc1 + [H]", "bond_dissociation_enthalpy_kcal_per_mol": 112.7}
{"substituent": "fluoro", "molecule": "CCc1ccc(F)cc1", "product": "CCc1[c]cc(F)cc1 + [H]", "bond_dissociation_enthalpy_kcal_per_mol": 112.8}
{"substituent": "trifluoromethyl", "molecule": "CCc1ccc(C(F)(F)F)cc1", "product": "CCc1[c]cc(C(F)(F)F)cc1 + [H]", "bond_dissociation_enthalpy_kcal_per_mol": 113.1}
{"substituent": "cyano", "molecule": "CCc1ccc(C#N)cc1", "product": "CCc1[c]cc(C#N)cc1 + [H]", "bond_dissociation_enthalpy_kcal_per_mol": 113.2}
{"substituent": "nitro", "molecule": "CCc1ccc([N+](=O)[O-])cc1", "product": "CCc1[c]cc([N+](=O)[O-])cc1 + [H]", "bond_dissociation_enthalpy_kcal_per_mol": 113.3}